## Conformers (calculated, gas phase, atoms numbered as in the SMILES, hydrogens last, ±0.1 kcal/mol)

### OB(O)C[C@@H](Br)c1ccc(F)cc1

conformer	shape	relative energy (kcal/mol)
1	H14-O1-B2-O3 -178°; O1-B2-O3-H15 2°; O1-B2-C4-C5 29°; B2-C4-C5-Br6 175°; C4-C5-C7-C8 128°	0.00
2	H14-O1-B2-O3 179°; O1-B2-O3-H15 -1°; O1-B2-C4-C5 150°; B2-C4-C5-Br6 172°; C4-C5-C7-C8 119°	0.29
3	H14-O1-B2-O3 3°; O1-B2-O3-H15 -177°; O1-B2-C4-C5 49°; B2-C4-C5-Br6 63°; C4-C5-C7-C8 -52°	0.50

### OB(O)C[C@@H](O)Br

conformer	shape	relative energy (kcal/mol)
1	H8-O1-B2-O3 5°; O1-B2-O3-H9 -176°; O1-B2-C4-C5 46°; B2-C4-C5-O6 -61°; C4-C5-O6-H13 44°; hydrogen bond O6-H···O1 1.96 Å	0.00
2	H8-O1-B2-O3 178°; O1-B2-O3-H9 -2°; O1-B2-C4-C5 -31°; B2-C4-C5-O6 57°; C4-C5-O6-H13 178°; hydrogen bond O1-H···O6 1.99 Å	0.20
3	H8-O1-B2-O3 -3°; O1-B2-O3-H9 177°; O1-B2-C4-C5 -48°; B2-C4-C5-O6 177°; C4-C5-O6-H13 -176°	2.12
4	H8-O1-B2-O3 -174°; O1-B2-O3-H9 -178°; O1-B2-C4-C5 28°; B2-C4-C5-O6 173°; C4-C5-O6-H13 -176°	4.12
5	H8-O1-B2-O3 -175°; O1-B2-O3-H9 -178°; O1-B2-C4-C5 33°; B2-C4-C5-O6 169°; C4-C5-O6-H13 48°	4.52

### O[C@@H](Br)C[C@@H]1CO1

conformer	shape	relative energy (kcal/mol)
1	H8-O1-C2-Br3 -86°; O1-C2-C4-C5 -63°; C2-C4-C5-C6 127°; hydrogen bond O1-H···O7 1.96 Å	0.00
2	H8-O1-C2-Br3 66°; O1-C2-C4-C5 64°; C2-C4-C5-C6 140°	1.55
3	H8-O1-C2-Br3 61°; O1-C2-C4-C5 -57°; C2-C4-C5-C6 -100°	2.51
4	H8-O1-C2-Br3 61°; O1-C2-C4-C5 177°; C2-C4-C5-C6 -87°	2.74
5	H8-O1-C2-Br3 61°; O1-C2-C4-C5 65°; C2-C4-C5-C6 -91°	2.92

### O[C@@H](Br)C[C@H]1CO1

conformer	shape	relative energy (kcal/mol)
1	H8-O1-C2-Br3 63°; O1-C2-C4-C5 174°; C2-C4-C5-C6 -138°	0.00
2	H8-O1-C2-Br3 -96°; O1-C2-C4-C5 48°; C2-C4-C5-C6 -145°; hydrogen bond O1-H···O7 2.28 Å	0.65
3	H8-O1-C2-Br3 60°; O1-C2-C4-C5 176°; C2-C4-C5-C6 102°	1.07
4	H8-O1-C2-Br3 62°; O1-C2-C4-C5 -58°; C2-C4-C5-C6 90°	1.12
5	H8-O1-C2-Br3 61°; O1-C2-C4-C5 75°; C2-C4-C5-C6 -23°	1.43

### O[C@@H](Br)CCCl

conformer	shape	relative energy (kcal/mol)
1	H7-O1-C2-Br3 67°; O1-C2-C4-C5 61°; C2-C4-C5-Cl6 65°	0.00
2	H7-O1-C2-Br3 64°; O1-C2-C4-C5 176°; C2-C4-C5-Cl6 -62°	0.06
3	H7-O1-C2-Br3 62°; O1-C2-C4-C5 -56°; C2-C4-C5-Cl6 178°	0.90
4	H7-O1-C2-Br3 61°; O1-C2-C4-C5 61°; C2-C4-C5-Cl6 179°	1.27
5	H7-O1-C2-Br3 61°; O1-C2-C4-C5 177°; C2-C4-C5-Cl6 -174°	1.40

### O[C@@H](Br)CCc1ccccc1

conformer	shape	relative energy (kcal/mol)
1	H12-O1-C2-Br3 64°; O1-C2-C4-C5 175°; C2-C4-C5-C6 -57°; C4-C5-C6-C7 107°	0.00
2	H12-O1-C2-Br3 62°; O1-C2-C4-C5 -55°; C2-C4-C5-C6 -179°; C4-C5-C6-C7 90°	0.94
3	H12-O1-C2-Br3 62°; O1-C2-C4-C5 64°; C2-C4-C5-C6 178°; C4-C5-C6-C7 -81°	1.09
4	H12-O1-C2-Br3 -80°; O1-C2-C4-C5 54°; C2-C4-C5-C6 -81°; C4-C5-C6-C7 113°	2.12
5	H12-O1-C2-Br3 53°; O1-C2-C4-C5 156°; C2-C4-C5-C6 68°; C4-C5-C6-C7 68°	3.52